Conformers (computed, isolated molecules, atoms numbered as in the SMILES, hydrogens last, machine-learned potential, ±0.1 kcal/mol):

C=C/C(=N\O)c1ccccc1

conformer: shape | energy above the lowest (kcal/mol)
1: C1-C2-C3-N4 -161°; C3-N4-O5-H15 -177°; C2-C3-C6-C7 46° | 0.00
2: C1-C2-C3-N4 28°; C3-N4-O5-H15 177°; C2-C3-C6-C7 -148° | 2.30

Cc1ccc(CN(C=O)CF)cc1

1: C4-C5-C6-N7 106°; C5-C6-N7-C8 105°; C6-N7-C8-O9 -3°; C6-N7-C10-F11 -75° | 0.00
2: C4-C5-C6-N7 -76°; C5-C6-N7-C8 91°; C6-N7-C8-O9 2°; C6-N7-C10-F11 79° | 1.36
3: C4-C5-C6-N7 -109°; C5-C6-N7-C8 -93°; C6-N7-C8-O9 -2°; C6-N7-C10-F11 -79° | 1.38
4: C4-C5-C6-N7 -124°; C5-C6-N7-C8 -124°; C6-N7-C8-O9 -176°; C6-N7-C10-F11 70° | 1.40
5: C4-C5-C6-N7 39°; C5-C6-N7-C8 -105°; C6-N7-C8-O9 178°; C6-N7-C10-F11 -83° | 3.03

C#CCCC(=O)O/N=C\CF

1: C2-C3-C4-C5 179°; C3-C4-C5-O6 0°; C4-C5-O7-N8 -1°; C5-O7-N8-C9 178°; N8-C9-C10-F11 -179° | 0.00
2: C2-C3-C4-C5 -179°; C3-C4-C5-O6 3°; C4-C5-O7-N8 -178°; C5-O7-N8-C9 -178°; N8-C9-C10-F11 179° | 0.59
3: C2-C3-C4-C5 73°; C3-C4-C5-O6 9°; C4-C5-O7-N8 -1°; C5-O7-N8-C9 -179°; N8-C9-C10-F11 180° | 0.86
4: C2-C3-C4-C5 -72°; C3-C4-C5-O6 -9°; C4-C5-O7-N8 3°; C5-O7-N8-C9 -178°; N8-C9-C10-F11 179° | 0.87

COC/C=C/[C@@H](O)c1ccco1

1: C1-O2-C3-C4 -70°; O2-C3-C4-C5 124°; C4-C5-C6-O7 127°; C5-C6-O7-H21 165°; C5-C6-C8-C9 10° | 0.00
2: C1-O2-C3-C4 -70°; O2-C3-C4-C5 119°; C4-C5-C6-O7 2°; C5-C6-O7-H21 70°; C5-C6-C8-C9 117° | 0.05
3: C1-O2-C3-C4 178°; O2-C3-C4-C5 -2°; C4-C5-C6-O7 3°; C5-C6-O7-H21 72°; C5-C6-C8-C9 117° | 0.08
4: C1-O2-C3-C4 177°; O2-C3-C4-C5 -4°; C4-C5-C6-O7 123°; C5-C6-O7-H21 165°; C5-C6-C8-C9 7° | 0.12
5: C1-O2-C3-C4 81°; O2-C3-C4-C5 10°; C4-C5-C6-O7 -5°; C5-C6-O7-H21 174°; C5-C6-C8-C9 -14° | 0.14